Enthalpies of isomers of C6H11BrO3S (computed, gas phase, 298.15 K, ±0.9 kJ/mol)

isomer: enthalpy above the lowest of these (kJ/mol)
- COC(=O)CC[C@@H](Br)[S@@](C)=O: 0
- COC(=O)CC[C@@H](Br)[S@](C)=O: 0